# Reaction energies (calculated, gas phase, 298.15 K, from a machine-learned potential, ±0.03 eV)

reaction: type; reaction enthalpy (eV); Gibbs energy of reaction (eV)
C=CS(=O)(=O)CCCC#N + C (methane) ⇌ C#N (hydrogen cyanide) + C=CS(=O)(=O)CCCC: exchange of groups with methane; 0.415; 0.365
C=CS(=O)(=O)CCCC#N + C (methane) ⇌ C=CS(=O)(=O)CCC + CC#N (acetonitrile): exchange of groups with methane; 0.071; -0.011
C=CS(=O)(=O)CCCC#N + Cl (hydrogen chloride) ⇌ CC(Cl)S(=O)(=O)CCCC#N: addition of hydrogen chloride to the C=C bond; -0.684; -0.215
C=CS(=O)(=O)CCCC#N + [H][H] (hydrogen) ⇌ CCS(=O)(=O)CCCC#N: hydrogenation of the C=C bond; -1.474; -1.110
C=CS(=O)(=O)CCCC(=O)O + Br (hydrogen bromide) ⇌ CC(Br)S(=O)(=O)CCCC(=O)O: addition of hydrogen bromide to the C=C bond; -0.750; -0.283
C=CS(=O)(=O)CCCC(=O)O + CN (methylamine) ⇌ C=CS(=O)(=O)CCCC(=O)NC + O (water): condensation of the acid with methylamine; -0.238; -0.240
C=CS(=O)(=O)CCCC(=O)O + C (methane) ⇌ C=CS(C)(=O)=O + CCCC(=O)O: exchange of groups with methane; 0.170; 0.044
C=CS(=O)(=O)CCCC(=O)O + ClCl (chlorine) ⇌ C=CS(=O)(=O)CCC(Cl)C(=O)O + Cl (hydrogen chloride): chlorination of a saturated carbon; -1.096; -1.064
C=CS(=O)(=O)CCCCO ⇌ C=CS(=O)(=O)CCCC=O + [H][H] (hydrogen): loss of hydrogen from the alcohol; 0.719; 0.317
C=CS(=O)(=O)CCCCO + C (methane) ⇌ C=CS(=O)(=O)CCC + CCO (ethanol): exchange of groups with methane; 0.150; -0.002
C=CS(=O)(=O)CCCCO + [H][H] (hydrogen) ⇌ CCS(=O)(=O)CCCCO: hydrogenation of the C=C bond; -1.444; -1.087
C=CS(=O)(=O)CCCCO + BrBr (bromine) ⇌ O=S(=O)(CCCCO)C(Br)CBr: addition of bromine to the C=C bond; -1.059; -0.533
C=CS(=O)(=O)CCCN + Br (hydrogen bromide) ⇌ NCCCS(=O)(=O)CCBr: addition of hydrogen bromide to the C=C bond; -0.786; -0.372
C=CS(=O)(=O)CCCN + O (water) ⇌ NCCCS(=O)(=O)CCO: addition of water to the C=C bond; -0.569; -0.058
C=CS(=O)(=O)CCCN + [H][H] (hydrogen) ⇌ CCS(=O)(=O)CCCN: hydrogenation of the C=C bond; -1.472; -1.099
C=CS(=O)(=O)CCCN + Cl (hydrogen chloride) ⇌ NCCCS(=O)(=O)CCCl: addition of hydrogen chloride to the C=C bond; -0.698; -0.220